Conformers (calculated, gas phase, atoms numbered as in the SMILES, hydrogens last, from a machine-learned potential, ±0.4 kJ/mol)

COC(C)([SiH3])OC:

conformer: shape | energy above the lowest (kJ/mol)
1: C1-O2-C3-C4 176°; O2-C3-O6-C7 -63° | 0.0
2: C1-O2-C3-C4 76°; O2-C3-O6-C7 64° | 14.3
3: C1-O2-C3-C4 -167°; O2-C3-O6-C7 103° | 16.4

CC(=O)[C@H](B(O)O)c1ccccc1:

1: C1-C2-C4-B5 -155°; C2-C4-B5-O6 -21°; C4-B5-O6-H18 5°; C4-B5-O7-H19 177°; C2-C4-C8-C9 -123°; hydrogen bond O6-H···O3 1.88 Å | 0.0
2: C1-C2-C4-B5 -170°; C2-C4-B5-O6 -13°; C4-B5-O6-H18 4°; C4-B5-O7-H19 178°; C2-C4-C8-C9 54°; hydrogen bond O6-H···O3 1.85 Å | 3.9
3: C1-C2-C4-B5 -90°; C2-C4-B5-O6 -121°; C4-B5-O6-H18 1°; C4-B5-O7-H19 -180°; C2-C4-C8-C9 -125° | 9.8
4: C1-C2-C4-B5 -156°; C2-C4-B5-O6 166°; C4-B5-O6-H18 3°; C4-B5-O7-H19 1°; C2-C4-C8-C9 -119°; hydrogen bond O7-H···O3 1.88 Å | 11.5
5: C1-C2-C4-B5 -96°; C2-C4-B5-O6 -113°; C4-B5-O6-H18 178°; C4-B5-O7-H19 -178°; C2-C4-C8-C9 -121° | 34.4

O=CCC(=S)c1cccs1:

1: O1-C2-C3-C4 119°; C2-C3-C4-S5 96°; C3-C4-C6-C7 3° | 0.0
2: O1-C2-C3-C4 5°; C2-C3-C4-S5 103°; C3-C4-C6-C7 1° | 6.8
3: O1-C2-C3-C4 125°; C2-C3-C4-S5 83°; C3-C4-C6-C7 177° | 6.8
4: O1-C2-C3-C4 -1°; C2-C3-C4-S5 -100°; C3-C4-C6-C7 -174° | 10.7
5: O1-C2-C3-C4 142°; C2-C3-C4-S5 -97°; C3-C4-C6-C7 -171° | 11.4

C#CCC(=O)NCBr:

1: C2-C3-C4-O5 177°; C3-C4-N6-C7 174°; C4-N6-C7-Br8 -91° | 0.0
2: C2-C3-C4-O5 115°; C3-C4-N6-C7 -14°; C4-N6-C7-Br8 -77° | 13.4
3: C2-C3-C4-O5 -116°; C3-C4-N6-C7 -13°; C4-N6-C7-Br8 -100° | 21.2
4: C2-C3-C4-O5 2°; C3-C4-N6-C7 -14°; C4-N6-C7-Br8 -76° | 21.7